## Proton affinity by substituent (calculated, isolated molecules, 298.15 K, machine-learned potential, ±0.02 eV)

substituent: molecule; product; proton affinity (eV)
- formyl: CCc1nccc(C=O)n1; CCc1nccc(C=O)[nH+]1; 9.337
- dimethylamino: CCc1nccc(N(C)C)n1; CCc1nccc(N(C)C)[nH+]1; 9.955
- methylsulfonyl: CCc1nccc(S(C)(=O)=O)n1; CCc1nccc(S(C)(=O)=O)[nH+]1; 9.213
- methoxycarbonyl: CCc1nccc(C(=O)OC)n1; CCc1nccc(C(=O)OC)[nH+]1; 9.653
- acetoxy: CCc1nccc(OC(C)=O)n1; CCc1nccc(OC(C)=O)[nH+]1; 9.632
- isopropenyl: C=C(C)c1ccnc(CC)n1; C=C(C)c1ccnc(CC)[nH+]1; 9.724
- benzyl: CCc1nccc(Cc2ccccc2)n1; CCc1nccc(Cc2ccccc2)[nH+]1; 9.904
- bromo: CCc1nccc(Br)n1; CCc1nccc(Br)[nH+]1; 9.269
- methylsulfinyl: CCc1nccc(S(C)=O)n1; CCc1nccc(S(C)=O)[nH+]1; 9.465
- phenyl: CCc1nccc(-c2ccccc2)n1; CCc1nccc(-c2ccccc2)[nH+]1; 9.787
- trifluoromethyl: CCc1nccc(C(F)(F)F)n1; CCc1nccc(C(F)(F)F)[nH+]1; 9.067
- aminomethyl: CCc1nccc(CN)n1; CCc1nccc(CN)[nH+]1; 9.988
- amino: CCc1nccc(N)n1; CCc1nccc(N)[nH+]1; 9.693
- hydroxy: CCc1nccc(O)n1; CCc1nccc(O)[nH+]1; 9.317
- isopropyl: CCc1nccc(C(C)C)n1; CCc1nccc(C(C)C)[nH+]1; 9.746